Deprotonation enthalpies (calculated, isolated molecules, 298.15 K, ±0.5 kcal/mol)

C1CC2SCNCC2N1:

ion formed: atom | deprotonation enthalpy (kcal/mol)
- C1CC2SCNCC2[N-]1: N | 381.0

CC(=O)Nc1csnn1:

- CC(=O)[N-]c1csnn1: N | 340.7
- [CH2-]C(=O)Nc1csnn1: C | 361.2

N[SiH2]CCCO:

- [NH-][SiH2]CCCO: N | 362.4

O=CC1CCC(CO)C1:

- O=C[C-]1CCC(CO)C1: C | 359.2

C#Cc1cocc1SC:

- [C-]#Cc1cocc1SC: C | 367.8

N#CC1CCCO1:

- N#C[C-]1CCCO1: C | 375.7

CC#CC=C(O)CCN:

- CC#CC=C([O-])CCN: O | 347.7

C#Cc1cscc1Cl:

- [C-]#Cc1cscc1Cl: C | 367.8

CC(=O)OC(C)(N)O:

- [CH2-]C(=O)OC(C)(N)O: C | 360.9

Sc1nccs1:

- [S-]c1nccs1: S | 330.4